## Calculated geometry (isolated molecules, Å, at the energy minimum)

34
C13H13F2N3O3
C -0.850 1.051 0.028
C 0.873 -1.576 1.883
H 0.288 0.138 -1.578
O 0.056 -0.874 1.036
C -1.333 3.184 -1.872
C 0.336 -4.054 1.129
F -0.778 2.485 -4.617
H -0.477 3.841 -1.702
H 0.883 1.721 -1.064
H -0.622 2.894 0.831
N 2.200 -4.600 3.118
C 0.024 0.482 1.115
F 1.051 2.737 -3.446
C 1.842 -3.374 2.811
N -1.381 2.321 0.479
C 1.574 -5.518 2.375
C 1.737 -1.191 2.855
O 2.342 -2.288 3.433
H 1.826 -6.548 2.581
C 0.918 -3.007 1.831
H -1.699 1.197 -2.599
H -1.960 3.648 -2.632
H -0.395 -3.894 0.348
C -2.116 3.013 -0.574
H 0.336 0.966 -3.986
O 0.657 1.120 1.907
H -2.430 3.980 -0.185
H -3.025 2.438 -0.773
C -0.030 1.929 -3.627
H 2.023 -0.236 3.244
H -1.685 0.366 -0.138
N 0.670 -5.315 1.407
C -0.019 1.138 -1.264
C -0.835 1.826 -2.355

Structure: O=C(Oc1coc2ncncc12)[C@@H]1C[C@H](C(F)F)CCN1

24
C10H13N
H -0.832 0.118 1.545
C 0.576 0.981 -0.622
H 0.892 4.673 -1.790
H -1.614 -4.184 2.119
C -0.867 -0.571 0.696
H 1.259 -0.740 0.456
C 0.804 3.646 -1.465
H -2.012 -2.088 1.829
H 0.127 -4.547 2.181
H -0.543 0.688 -2.428
C -0.685 -4.208 1.539
N -0.332 -2.921 0.972
H 0.349 -1.119 -0.985
C -0.004 1.404 -1.819
H -1.737 -0.262 0.109
C -1.111 -1.952 1.216
H -0.346 3.032 -3.171
C 1.392 3.236 -0.274
H 1.943 3.944 0.329
C 1.276 1.914 0.142
H 1.742 1.599 1.068
C 0.107 2.724 -2.239
C 0.401 -0.432 -0.141
H -0.786 -4.935 0.734

Structure: C/N=C/CCc1ccccc1

22
C7H12N2O
C -0.187 1.005 -2.082
H -0.737 0.290 -2.702
H -0.242 -1.284 -0.616
N 1.576 -1.355 0.375
C 0.492 -0.570 -0.230
H -1.804 1.786 0.895
C -0.195 0.293 0.834
H 0.592 0.821 1.392
H -0.980 -2.219 2.932
H 0.322 -2.049 1.760
H 1.536 -0.303 -2.088
C -1.118 1.623 -1.083
H 2.016 -1.930 -0.333
C -0.978 -0.478 1.912
H -1.838 2.347 -1.444
H 0.190 1.768 -2.764
H 1.660 1.058 -0.978
N -0.547 -1.734 2.167
H 2.294 -0.727 0.719
C 0.971 0.309 -1.382
C -1.107 1.319 0.215
O -1.914 0.032 2.501

Structure: NC(=O)[C@@H]1C=CCC[C@H]1N